Electron affinities of radicals, calculated (isolated molecules, 298.15 K, ±1.8 kJ/mol):

| radical | anion | electron affinity (kJ/mol) |
| --- | --- | --- |
| C=C=C[CH]C(=O)O | C=C=C[CH-]C(=O)O | 177 |
| C=C=CCC([O])=O | C=C=CCC(=O)[O-] | 344 |
| C=C=C[N]C(C)=O | C=C=C[N-]C(C)=O | 242 |
| [CH2]C(=O)NC=C=C | C=C=CNC([CH2-])=O | 181 |
| [CH2]C(=O)OC=C=C | C=C=COC([CH2-])=O | 208 |
| [CH2]S(=O)C=C=C | C=C=CS([CH2-])=O | 184 |